Calculated electron affinities of radicals (isolated molecules, 298.15 K, machine-learned potential, ±1.9 kJ/mol)

radical             anion                electron affinity (kJ/mol)
[N-]=[N+]=NCCCC[O]  [N-]=[N+]=NCCCC[O-]  214.8